Calculated positions (Å), a molecule relaxed and distorted. Atoms in the order of the SMILES, hydrogens last

# CC(C)/C=C/C=C/c1ccc(Cl)cc1

Relaxed:
| atom | x (Å) | y (Å) | z (Å) |
| --- | --- | --- | --- |
| C1 | -1.068 | -3.215 | -3.074 |
| C2 | -1.385 | -3.002 | -1.594 |
| C3 | -2.845 | -3.347 | -1.309 |
| C4 | -1.090 | -1.590 | -1.195 |
| C5 | -0.201 | -1.223 | -0.260 |
| C6 | 0.069 | 0.153 | 0.100 |
| C7 | 0.968 | 0.508 | 1.034 |
| C8 | 1.307 | 1.868 | 1.450 |
| C9 | 0.658 | 3.006 | 0.954 |
| C10 | 1.015 | 4.276 | 1.378 |
| C11 | 2.034 | 4.425 | 2.312 |
| Cl12 | 2.476 | 6.011 | 2.845 |
| C13 | 2.695 | 3.319 | 2.825 |
| C14 | 2.325 | 2.052 | 2.391 |
| H15 | -1.271 | -4.245 | -3.367 |
| H16 | -1.689 | -2.562 | -3.692 |
| H17 | -0.024 | -2.993 | -3.291 |
| H18 | -0.745 | -3.661 | -1.001 |
| H19 | -3.508 | -2.689 | -1.872 |
| H20 | -3.078 | -3.234 | -0.251 |
| H21 | -3.064 | -4.373 | -1.604 |
| H22 | -1.647 | -0.816 | -1.720 |
| H23 | 0.357 | -1.990 | 0.269 |
| H24 | -0.495 | 0.910 | -0.434 |
| H25 | 1.516 | -0.282 | 1.538 |
| H26 | -0.139 | 2.905 | 0.233 |
| H27 | 0.511 | 5.150 | 0.992 |
| H28 | 3.481 | 3.449 | 3.553 |
| H29 | 2.839 | 1.187 | 2.788 |

4344 meV higher:
| atom | x (Å) | y (Å) | z (Å) |
| --- | --- | --- | --- |
| C1 | -1.058 | -3.202 | -3.054 |
| C2 | -1.426 | -3.024 | -1.630 |
| C3 | -2.783 | -3.365 | -1.340 |
| C4 | -1.073 | -1.602 | -1.138 |
| C5 | -0.185 | -1.217 | -0.261 |
| C6 | 0.085 | 0.060 | 0.129 |
| C7 | 0.942 | 0.540 | 1.027 |
| C8 | 1.347 | 1.876 | 1.526 |
| C9 | 0.633 | 2.989 | 0.950 |
| C10 | 1.010 | 4.316 | 1.347 |
| C11 | 2.050 | 4.366 | 2.347 |
| Cl12 | 2.537 | 6.041 | 2.853 |
| C13 | 2.679 | 3.417 | 2.729 |
| C14 | 2.239 | 2.050 | 2.263 |
| H15 | -1.324 | -4.335 | -3.314 |
| H16 | -1.684 | -2.608 | -3.749 |
| H17 | -0.086 | -3.012 | -3.274 |
| H18 | -0.735 | -3.640 | -0.974 |
| H19 | -3.460 | -2.644 | -1.874 |
| H20 | -3.029 | -3.247 | -0.239 |
| H21 | -3.013 | -4.365 | -1.603 |
| H22 | -1.621 | -0.906 | -1.701 |
| H23 | 0.410 | -1.963 | 0.173 |
| H24 | -0.556 | 0.929 | -0.369 |
| H25 | 1.544 | -0.278 | 1.537 |
| H26 | -0.191 | 2.953 | 0.184 |
| H27 | 0.553 | 5.188 | 0.977 |
| H28 | 3.467 | 3.457 | 3.573 |
| H29 | 2.786 | 1.171 | 2.818 |